Calculated proton affinities of O=C=NCc1ccc(Cl)cc1 (isolated molecules, 298.15 K, ±2 kJ/mol)

| ion formed | atom | proton affinity (kJ/mol) |
| --- | --- | --- |
| O=C=[NH+]Cc1ccc(Cl)cc1 | N | 795.6 |
| [OH+]=C=NCc1ccc(Cl)cc1 | O | 733.2 |